Isomers (calculated, gas phase, 298.15 K)

C4H6O2S (±0.3 kcal/mol)

| isomer | relative enthalpy (kcal/mol) |
| --- | --- |
| CSC(=C=O)CO | 0.0 |
| COCC(S)=C=O | 8.9 |
| CC(=C=O)[S@@](C)=O | 10.9 |
| C[S@@](=O)CC=C=O | 11.1 |
| COC(=C=O)CS | 18.7 |

C13H13FO (±0.7 kcal/mol)

| isomer | relative enthalpy (kcal/mol) |
| --- | --- |
| CC(=O)/C(=C/c1ccc(F)cc1)C1CC1 | 0.0 |
| FC[C@H]1C=C[C@H](Oc2ccccc2)C=C1 | 1.0 |
| Fc1ccc([C@@H]2CCC=C2[C@@H]2CO2)cc1 | 6.5 |
| FC/C=C/C=C/C=C\Oc1ccccc1 | 12.2 |
| C=CC(C=C)O/C=C\c1ccc(F)cc1 | 19.1 |

C19H25NOS (±0.9 kcal/mol)

| isomer | relative enthalpy (kcal/mol) |
| --- | --- |
| C(=N\[C@@H]1CCOc2ccccc21)/[C@@]12CCCC[C@@H]1CCSC2 | 0.0 |
| COc1cccc(Nc2cc(SC)c(C)c(C(C)(C)C)c2)c1 | 6.2 |

C12H23N3O2 (±0.3 kcal/mol)

| isomer | relative enthalpy (kcal/mol) |
| --- | --- |
| CN[C@@]12NC[C@@H](OC[C@H]3CCNC3)[C@@H]1CCO2 | 0.0 |
| CN[C@@]12NC[C@@H](OC[C@H]3CCNC3)[C@H]1CCO2 | 17.3 |
| CN[C@@]12NC[C@@H](OC[C@@H]3CCNC3)[C@H]1CCO2 | 17.5 |

C8H12N2 (±0.2 kcal/mol)

| isomer | relative enthalpy (kcal/mol) |
| --- | --- |
| N#C[C@@H]1CC[C@H]2CCN[C@H]21 | 0.0 |
| N#C[C@@H]1CC[C@@H]2CCN[C@@H]21 | 0.2 |
| N#C[C@@H]1CC[C@@H]2CCN[C@H]21 | 11.0 |
| N#C[C@@H]1CC[C@H]2CCN[C@@H]21 | 11.9 |

C7H15NOSi (±0.5 kcal/mol)

| isomer | relative enthalpy (kcal/mol) |
| --- | --- |
| CC(=O)C(=N)C[Si](C)(C)C | 0.0 |
| CO/C=C/C=N/[Si](C)(C)C | 12.9 |
| C=C/C(C[Si](C)(C)C)=N/O | 36.1 |
| O=CN(C[SiH3])CC1CCC1 | 43.9 |
| CO/C(CC1CC1)=N/C[SiH3] | 60.7 |

C11H13NO4 (±0.7 kcal/mol)

| isomer | relative enthalpy (kcal/mol) |
| --- | --- |
| COC(=O)CNC(=O)OCc1ccccc1 | 0.0 |
| CC(=O)OCC(=O)Nc1cccc(CO)c1 | 2.8 |
| COc1cccc(C(=O)NCOC(C)=O)c1 | 4.6 |
| COc1cccc(NC(=O)COC(C)=O)c1 | 8.5 |
| COC(=O)CNc1cccc(OC(C)=O)c1 | 8.5 |
| O=[N+]([O-])O[C@@H]1C[C@@H](Cc2ccccc2)CO1 | 105.4 |

C11H13NOS (±0.2 kcal/mol)

| isomer | relative enthalpy (kcal/mol) |
| --- | --- |
| C=CO[C@@H](/C=C/c1ccncc1)SC | 0.0 |
| C=CO[C@@H](/C=C\c1ccncc1)SC | 1.6 |